# Bond strengths, calculated (isolated molecules, 298.15 K, ±0.5 kcal/mol)

## CC(=O)OC1CCCC(CN)O1

| bond | radicals formed | bond dissociation enthalpy (kcal/mol) |
| --- | --- | --- |
| C-C | [CH3] + NCC1CCCC(O[C]=O)O1 | 93.5 |
| C-O | C[C]=O + NCC1CCCC([O])O1 | 97.4 |
| C-O | CC([O])=O + NCC1CCC[CH]O1 | 91.1 |
| C-C | CC(=O)OC1CCC[CH]O1 + [CH2]N | 83.1 |
| C-N | [CH2]C1CCCC(OC(C)=O)O1 + [NH2] | 87.6 |
| C-H | [CH2]C(=O)OC1CCCC(CN)O1 + [H] | 98.5 |
| C-H | CC(=O)O[C]1CCCC(CN)O1 + [H] | 97.7 |
| C-H | CC(=O)OC1[CH]CCC(CN)O1 + [H] | 100.1 |
| C-H | CC(=O)OC1C[CH]CC(CN)O1 + [H] | 99.4 |
| C-H | CC(=O)OC1CC[CH]C(CN)O1 + [H] | 100.6 |
| C-H | CC(=O)OC1CCC[C](CN)O1 + [H] | 96.6 |
| C-H | CC(=O)OC1CCCC([CH]N)O1 + [H] | 92.8 |
| N-H | CC(=O)OC1CCCC(C[NH])O1 + [H] | 100.9 |

## CC(=O)OC1CCCC(CO)O1

| bond | radicals formed | bond dissociation enthalpy (kcal/mol) |
| --- | --- | --- |
| C-C | [CH3] + O=[C]OC1CCCC(CO)O1 | 93.9 |
| C-O | C[C]=O + [O]C1CCCC(CO)O1 | 97.4 |
| C-O | CC([O])=O + OCC1CCC[CH]O1 | 91.2 |
| C-C | CC(=O)OC1CCC[CH]O1 + [CH2]O | 87.8 |
| C-O | [CH2]C1CCCC(OC(C)=O)O1 + [OH] | 96.6 |
| C-H | [CH2]C(=O)OC1CCCC(CO)O1 + [H] | 99.3 |
| C-H | CC(=O)O[C]1CCCC(CO)O1 + [H] | 96.8 |
| C-H | CC(=O)OC1[CH]CCC(CO)O1 + [H] | 100.5 |
| C-H | CC(=O)OC1C[CH]CC(CO)O1 + [H] | 99.7 |
| C-H | CC(=O)OC1CC[CH]C(CO)O1 + [H] | 101.6 |
| C-H | CC(=O)OC1CCC[C](CO)O1 + [H] | 97.3 |
| C-H | CC(=O)OC1CCCC([CH]O)O1 + [H] | 93.8 |
| O-H | CC(=O)OC1CCCC(C[O])O1 + [H] | 106.4 |